# Acidities (calculated, isolated molecules, 298.15 K, from a machine-learned potential, ±2 kJ/mol)

## CN(C)CC=CC(N)=O

| ion formed | atom | deprotonation enthalpy (kJ/mol) |
| --- | --- | --- |
| CN(C)CC=CC([NH-])=O | N | 1496.1 |

## C=Cc1cc(N)on1

| ion formed | atom | deprotonation enthalpy (kJ/mol) |
| --- | --- | --- |
| C=Cc1cc([NH-])on1 | N | 1468.3 |

## CC(=O)OCC=NCO

| ion formed | atom | deprotonation enthalpy (kJ/mol) |
| --- | --- | --- |
| CC(=O)OCC=NC[O-] | O | 1509.6 |
| [CH2-]C(=O)OCC=NCO | C | 1524.2 |